# Geometry, computed (gas phase, Å, at the energy minimum)

## O=C(Nc1cccnc1Br)N[C@H]1CCCN[C@@H]2CC[C@H]21, C14H19BrN4O

Rotational constants (GHz): 0.533, 0.119, 0.108

39
O=C(Nc1cccnc1Br)N[C@H]1CCCN[C@@H]2CC[C@H]21
O 0.1172 2.0979 0.3030
C -0.7483 1.2483 0.2142
N -1.9682 1.4466 -0.4146
C -2.4137 2.6127 -1.0212
C -1.6151 3.7286 -1.2772
C -2.1784 4.8269 -1.9133
C -3.5126 4.7969 -2.2822
N -4.2915 3.7353 -2.0450
C -3.7515 2.7061 -1.4427
Br -4.9213 1.2296 -1.1323
N -0.6265 -0.0042 0.7452
C 0.6357 -0.4408 1.3216
C 0.3294 -1.6002 2.2758
C 1.5237 -2.4779 2.6710
C 1.8209 -3.6310 1.7105
N 2.4786 -3.2121 0.4779
C 1.6945 -2.2621 -0.2761
C 2.2831 -1.6859 -1.5751
C 1.7032 -0.3116 -1.1611
C 1.6881 -0.8344 0.2900
H -2.6753 0.7391 -0.2975
H -0.5833 3.7176 -0.9696
H -1.5769 5.6999 -2.1183
H -3.9843 5.6328 -2.7785
H -1.2669 -0.7176 0.4413
H 1.0107 0.4113 1.8869
H -0.1447 -1.1879 3.1670
H -0.4192 -2.2491 1.8077
H 1.2966 -2.9294 3.6378
H 2.4242 -1.8769 2.8113
H 0.8699 -4.1523 1.5144
H 2.4823 -4.3414 2.2070
H 2.6742 -4.0281 -0.0891
H 0.6604 -2.6027 -0.4577
H 1.9626 -2.1196 -2.5196
H 3.3707 -1.6881 -1.5163
H 0.6930 -0.1819 -1.5493
H 2.2817 0.5829 -1.3701
H 2.6773 -0.6773 0.7242

## O=C(Nc1cccnc1Br)N[C@H]1CCCN[C@@H]2CC[C@@H]21, C14H19BrN4O

Rotational constants (GHz): 0.521, 0.133, 0.116

39
O=C(Nc1cccnc1Br)N[C@H]1CCCN[C@@H]2CC[C@@H]21
O 1.3464 -1.3494 -1.4894
C 1.1992 -0.3286 -0.8412
N 2.2489 0.4200 -0.3308
C 3.6050 0.1574 -0.4504
C 4.1426 -0.9725 -1.0706
C 5.5220 -1.1238 -1.1160
C 6.3371 -0.1589 -0.5497
N 5.8390 0.9289 0.0493
C 4.5372 1.0627 0.0870
Br 3.8985 2.6380 0.9557
N -0.0179 0.2234 -0.5618
C -1.2352 -0.5386 -0.8156
C -1.4485 -1.6363 0.2306
C -1.3821 -1.1856 1.6854
C -2.3394 -0.0657 2.0686
N -1.9840 1.2107 1.4388
C -2.6049 1.5205 0.1592
C -4.1344 1.3002 -0.0215
C -3.8476 0.0564 -0.8941
C -2.3604 0.4787 -0.9690
H 2.0227 1.2976 0.1081
H 3.4751 -1.6972 -1.5048
H 5.9552 -1.9905 -1.5931
H 7.4144 -0.2416 -0.5674
H -0.0942 0.8523 0.2270
H -1.0926 -1.0373 -1.7747
H -2.4042 -2.1263 0.0343
H -0.6771 -2.3894 0.0628
H -0.3676 -0.8587 1.9242
H -1.5885 -2.0489 2.3220
H -3.3721 -0.3618 1.8491
H -2.2806 0.0814 3.1470
H -2.1859 1.9657 2.0792
H -2.2728 2.5249 -0.1010
H -4.5942 2.1143 -0.5786
H -4.7074 1.1356 0.8898
H -4.3734 -0.0085 -1.8437
H -4.0035 -0.8713 -0.3484
H -2.1747 1.0221 -1.8964

## O=C(Nc1cccnc1F)N[C@H]1OCc2nncnc2S1, C11H9FN6O2S

Rotational constants (GHz): 1.110, 0.100, 0.095

30
O=C(Nc1cccnc1F)N[C@H]1OCc2nncnc2S1
O 1.0061 0.6426 -1.0812
C 0.5578 -0.4438 -0.7866
N 0.4144 -1.4905 -1.6583
C 0.7378 -1.4822 -3.0172
C 1.2581 -0.4158 -3.7379
C 1.5074 -0.5975 -5.0981
C 1.2365 -1.8164 -5.6891
N 0.7357 -2.8547 -4.9985
C 0.5122 -2.6613 -3.7369
F 0.0098 -3.6985 -3.0414
N 0.1726 -0.7673 0.5112
C 0.0064 0.3004 1.4292
O -1.2807 0.8358 1.3263
C -1.4003 2.0603 2.0293
C -1.2485 1.8581 3.5099
N -1.8457 2.7387 4.2931
N -1.7519 2.6106 5.6196
C -1.0726 1.5708 6.0833
N -0.4435 0.6317 5.3679
C -0.5193 0.7847 4.0577
S 0.3150 -0.4099 3.0934
H 0.0863 -2.3726 -1.3047
H 1.4571 0.5199 -3.2445
H 1.9100 0.2132 -5.6862
H 1.4169 -1.9879 -6.7402
H -0.4602 -1.5407 0.6426
H 0.7557 1.0606 1.2105
H -0.6574 2.7775 1.6651
H -2.3910 2.4525 1.8225
H -1.0247 1.4816 7.1591

## O=C(Nc1cccnn1)[C@H]1C[C@H]2NCCC[C@H]21, C12H16N4O

Rotational constants (GHz): 0.847, 0.330, 0.277

33
O=C(Nc1cccnn1)[C@H]1C[C@H]2NCCC[C@H]21
O 0.6775 2.7749 -0.2704
C 0.7173 1.5630 -0.4079
N 0.6860 0.6744 0.6315
C 0.5295 0.9587 1.9806
C 0.5955 2.2470 2.5312
C 0.4262 2.3292 3.8925
C 0.2092 1.1497 4.6034
N 0.1588 -0.0453 4.0263
N 0.3180 -0.1402 2.7109
C 0.8124 0.9353 -1.7834
C 1.7879 -0.2640 -1.9533
C 0.5956 -1.2339 -2.0434
N 0.3016 -1.8275 -0.7496
C -1.0343 -2.4411 -0.6805
C -2.0576 -1.6019 -1.4553
C -1.6610 -0.1282 -1.4601
C -0.3475 -0.0192 -2.2274
H 0.5885 -0.3183 0.3830
H 0.7625 3.1009 1.8975
H 0.4600 3.2805 4.4031
H 0.0693 1.1484 5.6747
H 0.9855 1.7661 -2.4605
H 2.3386 -0.1953 -2.8888
H 2.4873 -0.4468 -1.1386
H 0.6189 -1.9612 -2.8624
H 1.0103 -2.5033 -0.4952
H -1.0309 -3.4630 -1.0736
H -1.3126 -2.4898 0.3726
H -2.1155 -1.9487 -2.4896
H -3.0443 -1.7476 -1.0181
H -2.4343 0.4800 -1.9277
H -1.5538 0.2247 -0.4341
H -0.5446 0.1424 -3.2873

## O=C(Nc1cccnn1)[C@H]1CC[C@]23CCCC[C@H]2CC[C@@H]3C1, C18H25N3O

Rotational constants (GHz): 0.834, 0.115, 0.110

47
O=C(Nc1cccnn1)[C@H]1CC[C@]23CCCC[C@H]2CC[C@@H]3C1
O 1.2505 2.5399 -1.4428
C 0.2706 2.3616 -0.7448
N -0.3245 3.3612 -0.0142
C 0.0929 4.6792 0.1470
C 1.1539 5.2625 -0.5569
C 1.4148 6.5787 -0.2574
C 0.6185 7.2107 0.6967
N -0.3806 6.6027 1.3258
N -0.6416 5.3315 1.0483
C -0.3746 1.0040 -0.5585
C -0.2266 0.1439 -1.8069
C -0.8306 -1.2350 -1.5676
C -0.1779 -1.9912 -0.3991
C 1.2360 -2.4260 -0.8030
C 1.8770 -3.4331 0.1452
C 0.9668 -4.6375 0.3403
C -0.3718 -4.1869 0.9055
C -1.0807 -3.1764 0.0017
C -2.2506 -2.5152 0.7519
C -1.6751 -1.2144 1.3612
C -0.2190 -1.1091 0.8648
C 0.2843 0.3152 0.6455
H -1.1168 3.1269 0.5625
H 1.7126 4.6914 -1.2782
H 2.2142 7.1148 -0.7472
H 0.7763 8.2423 0.9760
H -1.4396 1.1490 -0.3504
H -0.7190 0.6283 -2.6516
H 0.8312 0.0750 -2.0616
H -1.9005 -1.1154 -1.3766
H -0.7446 -1.8453 -2.4698
H 1.8802 -1.5503 -0.9084
H 1.1770 -2.8829 -1.7967
H 2.8447 -3.7403 -0.2538
H 2.0738 -2.9710 1.1166
H 1.4318 -5.3694 1.0024
H 0.8099 -5.1321 -0.6236
H -1.0362 -5.0392 1.0639
H -0.2071 -3.7400 1.8916
H -1.4235 -3.7002 -0.8964
H -3.0743 -2.2904 0.0758
H -2.6458 -3.1839 1.5166
H -1.7122 -1.2216 2.4498
H -2.2594 -0.3519 1.0376
H 0.4287 -1.5633 1.6179
H 1.3632 0.2986 0.4688
H 0.1236 0.9049 1.5521

## O=C(Nc1cccnn1)[C@H]1CC[C@]23CCCC[C@@H]2CC[C@H]3C1, C18H25N3O

Rotational constants (GHz): 0.863, 0.114, 0.107

47
O=C(Nc1cccnn1)[C@H]1CC[C@]23CCCC[C@@H]2CC[C@H]3C1
O -0.6040 2.4522 1.0857
C -0.5493 1.4376 1.7561
N -0.5915 1.4400 3.1272
C -0.6788 2.5311 3.9884
C -0.7738 3.8633 3.5677
C -0.8561 4.7999 4.5707
C -0.8373 4.3570 5.8925
N -0.7457 3.0749 6.2272
N -0.6667 2.1602 5.2688
C -0.3833 0.0641 1.1368
C -1.4378 -0.1215 0.0227
C -1.1836 -1.2738 -0.9693
C 0.2711 -1.1813 -1.4547
C 0.4319 0.1048 -2.2826
C -0.3956 -0.0456 -3.5764
C -0.1893 -1.3577 -4.3590
C -0.1130 -2.6267 -3.4891
C 0.8524 -2.2798 -2.3758
C 1.6038 -3.2458 -1.4640
C 2.2941 -2.2293 -0.5263
C 1.0866 -1.3733 -0.1540
C 1.0864 -0.1096 0.6762
H -0.5410 0.5584 3.6117
H -0.7808 4.1073 2.5193
H -0.9351 5.8533 4.3457
H -0.8985 5.0443 6.7237
H -0.5579 -0.6982 1.9023
H -2.4104 -0.2597 0.4999
H -1.5014 0.8155 -0.5285
H -1.3488 -2.2414 -0.4886
H -1.9176 -1.1962 -1.7706
H 0.1045 1.0044 -1.7614
H 1.4884 0.2509 -2.5224
H -1.4516 0.0528 -3.3203
H -0.1757 0.7916 -4.2414
H 0.7563 -1.2896 -4.9041
H -0.9748 -1.4472 -5.1112
H 0.2427 -3.4617 -4.0960
H -1.0933 -2.9054 -3.0964
H 1.6808 -1.7783 -2.8931
H 0.9399 -3.8940 -0.8856
H 2.3025 -3.8761 -2.0133
H 2.7632 -2.6854 0.3452
H 3.0575 -1.6746 -1.0771
H 0.4902 -2.0827 0.4349
H 1.4118 0.7589 0.1022
H 1.7287 -0.1877 1.5566